**Deprotonation enthalpies of O=S(=O)(NCCO)c1ccccc1 (calculated, gas phase, 298.15 K, ±0.6 kcal/mol)**

| ion formed | atom | deprotonation enthalpy (kcal/mol) |
| --- | --- | --- |
| O=S(=O)([N-]CCO)c1ccccc1 | N | 336.9 |